Calculated geometry (gas phase, Å, at the energy minimum)

22
C6H13BO2
H 0.09 3.18 -2.47
H -2.77 1.60 -1.97
H -2.50 -0.62 -1.27
H 1.52 -1.11 2.89
B -0.86 1.74 -1.59
H -2.83 0.43 0.09
H 2.12 0.30 2.02
H 1.41 -2.27 -0.67
C -2.08 -0.23 -0.35
O 0.27 2.46 -1.86
H 2.04 -2.63 0.94
C 1.77 -1.82 0.26
C 1.24 -0.32 2.20
H -0.17 -1.50 1.10
C 0.72 -0.90 0.88
O -2.02 2.14 -2.20
H 0.49 0.30 2.67
H -1.95 -1.07 0.33
C 0.39 0.21 -0.07
H 1.24 0.83 -0.34
H 2.68 -1.26 0.03
C -0.80 0.52 -0.62
SMILES: C/C(=C\C(C)C)B(O)O